Tautomers, computed (gas phase, 298.15 K, ±1 to 4 kJ/mol)

tautomer A: tautomer B | ΔH (A to B) (kJ/mol) | ΔG (A to B) (kJ/mol) | B at equilibrium (%)
C[Si](C)(CCNC1CNC2NCCC12)C1=C(F)CC(=NCNN)O1: C[Si](C)(CCNC1CNC2NCCC12)c1oc(NCNN)cc1F | -48.5 | -44.8 | >99
O=C(O)N1CC(=[N+]([O-])O)C=C1O: O=C(O)N1CC([N+](=O)[O-])CC1=O | -97.0 | -95.4 | >99
O=C(O)N1CC(=[N+]([O-])O)CC1=O: O=C(O)N1CC([N+](=O)[O-])CC1=O | -42.6 | -41.3 | >99
O=C(O)N1CC([N+](=O)[O-])C=C1O: O=C(O)N1CC([N+](=O)[O-])CC1=O | -71.4 | -70.6 | >99
NC(S)N=O: NC(=S)NO | -113.1 | -109.6 | >99
N=C(S)NO: NC(=S)NO | -49.5 | -48.6 | >99
NC(S)=NO: NC(=S)NO | -16.9 | -14.3 | >99
OC(Cc1ccco1)=C1CCC2CCNCC2C1: O=C(Cc1ccco1)C1CCC2CCNCC2C1 | -72.3 | -70.3 | >99
OC(=Cc1ccco1)C1CCC2CCNCC2C1: O=C(Cc1ccco1)C1CCC2CCNCC2C1 | -14.1 | -16.5 | >99